Dissociation curves (calculated, gas phase, molecules kept rigid in the shapes that they have in contact, zero with the same shapes far apart, machine-learned potential, ±0.1 kcal/mol):

**CN=C(C)C and pyridine, c1ccncc1, C···N**

distance (Å)  energy (kcal/mol)
2.85          -2.6
3.05          -4.5
3.25          -4.9
3.45          -4.7
3.65          -4.1
3.95          -3.2
4.25          -2.5
4.75          -1.5
5.25          -1.0
6.25          -0.4
7.25          -0.2
9.25          -0.1

**Cl[C@@H]1C=CCC1 and methanethiol, CS, Cl···S**

distance (Å)  energy (kcal/mol)
3.53          -2.6
3.73          -3.8
3.93          -4.1
4.13          -3.9
4.33          -3.5
4.63          -2.8
4.93          -2.2
5.43          -1.4
5.93          -0.9
6.93          -0.3
7.93          -0.2
9.93          0.0

**furan, c1ccoc1 and formaldehyde, C=O, C···O**

distance (Å)  energy (kcal/mol)
2.93          -0.9
3.13          -2.7
3.33          -3.1
3.53          -2.9
3.73          -2.5
4.03          -1.9
4.33          -1.4
4.83          -0.8
5.33          -0.5
6.33          -0.2
7.33          -0.1
9.33          0.0

**formate, O=C[O-] and hydroxylamine, NO, O···H**

distance (Å)  energy (kcal/mol)
1.34          -16.6
1.54          -26.1
1.74          -28.1
1.94          -27.0
2.14          -24.7
2.44          -20.8
2.74          -17.3
3.24          -13.0
3.74          -10.0
4.74          -6.5
5.74          -4.5
7.74          -2.6

**C=C[P@@H]C and ammonia, N, P···H**

distance (Å)  energy (kcal/mol)
2.46          -1.8
2.66          -2.9
2.86          -3.2
3.06          -3.0
3.26          -2.7
3.56          -2.1
3.86          -1.6
4.36          -0.9
4.86          -0.6
5.86          -0.2
6.86          -0.1
8.86          0.0

**CC(C)CC=O and methanol, CO, O···H**

distance (Å)  energy (kcal/mol)
1.53          -2.8
1.73          -6.4
1.93          -7.2
2.13          -6.8
2.33          -5.9
2.63          -4.6
2.93          -3.5
3.43          -2.2
3.93          -1.4
4.93          -0.6
5.93          -0.3
7.93          -0.1